Conformers of NN(CC(F)F)c1ccc(C#Cc2ccc(CO)cn2)cc1 (calculated, gas phase, atoms numbered as in the SMILES, hydrogens last, ±0.1 kcal/mol)

conformer: shape, energy above the lowest (kcal/mol)
1: H23-N1-N2-C3 45°; N1-N2-C3-C4 -80°; N2-C3-C4-F5 64°; N1-N2-C7-C8 -14°; C15-C16-C17-O18 56°, 0.00
2: H23-N1-N2-C3 -73°; N1-N2-C3-C4 -81°; N2-C3-C4-F5 63°; N1-N2-C7-C8 169°; C15-C16-C17-O18 -55°, 0.00
3: H23-N1-N2-C3 -73°; N1-N2-C3-C4 -80°; N2-C3-C4-F5 63°; N1-N2-C7-C8 168°; C15-C16-C17-O18 -26°, 0.87
4: H23-N1-N2-C3 -144°; N1-N2-C3-C4 -85°; N2-C3-C4-F5 61°; N1-N2-C7-C8 172°; C15-C16-C17-O18 16°, 0.97
5: H23-N1-N2-C3 -135°; N1-N2-C3-C4 55°; N2-C3-C4-F5 63°; N1-N2-C7-C8 150°; C15-C16-C17-O18 126°, 1.22